# Geometry and vibrations, calculated (isolated molecules, Å, at the energy minimum)

## C=C[C@@](O)(CN)OC, C5H11NO2

19
C5H11NO2
H -1.948 1.529 -0.602
H 1.538 -2.012 2.239
C 1.245 -0.456 0.932
H 0.119 -1.226 2.447
C -2.098 0.800 0.197
H 2.085 -0.798 0.330
O -0.361 -1.205 -0.667
C 0.667 0.726 -2.327
H -0.283 -1.908 -0.005
C 0.557 0.954 -1.021
N 0.773 -1.566 1.755
C 0.111 -0.068 -0.014
H -2.746 1.225 0.956
O -0.876 0.487 0.846
H 0.418 -0.239 -2.741
H 0.799 1.923 -0.601
H 1.551 0.426 1.499
H -2.558 -0.094 -0.223
H 1.005 1.502 -2.998

Vibrational wavenumbers, cm⁻¹: 84, 95, 134, 180, 224, 275, 298, 313, 372, 400, 488, 555, 611, 657, 693, 771, 866, 941, 965, 1018, 1022, 1032, 1062, 1104, 1143, 1188, 1206, 1232, 1262, 1311, 1336, 1396, 1427, 1471, 1478, 1497, 1502, 1525, 1646, 1697, 3030, 3036, 3103, 3114, 3146, 3155, 3170, 3255, 3524, 3615, 3675
Zero-point energy: 103.4 kcal/mol
Entropy at 298.15 K (vibrations below 60 cm^-1 counted as 60): 389.6 J/(mol K)
Rotational constants (GHz): 2.545, 1.827, 1.368

## C=C[C@@](O)(CNC(C)=O)OC, C7H13NO3

24
C7H13NO3
H 4.197 0.124 1.490
C 2.189 -0.090 0.858
C -2.036 -0.930 -0.783
H 2.063 0.074 -1.153
H 3.320 1.638 1.324
H -1.767 2.116 0.435
C -0.821 -0.260 -0.192
C 0.423 -1.098 -0.518
H -2.562 1.606 -1.069
H 0.419 -1.976 0.126
H -1.292 2.848 -1.116
H -3.841 -1.976 -0.546
O -0.590 0.981 -0.838
C 3.490 0.665 0.867
H 0.369 -1.424 -1.554
H 3.911 0.800 -0.126
H -2.074 -0.927 -1.866
N 1.679 -0.392 -0.353
C -1.619 1.935 -0.628
H -2.955 -1.494 1.014
H -0.136 -0.191 1.613
O -1.003 -0.110 1.179
C -2.998 -1.501 -0.065
O 1.633 -0.418 1.903

Vibrational wavenumbers, cm⁻¹: 35, 56, 72, 89, 101, 151, 193, 223, 238, 298, 316, 323, 402, 443, 470, 488, 562, 598, 623, 666, 691, 712, 777, 854, 969, 973, 1009, 1023, 1041, 1062, 1070, 1094, 1130, 1162, 1187, 1224, 1247, 1306, 1314, 1337, 1389, 1410, 1430, 1470, 1472, 1481, 1492, 1495, 1498, 1525, 1573, 1694, 1717, 3030, 3061, 3080, 3105, 3138, 3146, 3147, 3152, 3153, 3166, 3255, 3573, 3665
Zero-point energy: 127.0 kcal/mol
Entropy at 298.15 K (vibrations below 60 cm^-1 counted as 60): 465.5 J/(mol K)
Rotational constants (GHz): 1.981, 0.694, 0.634

## C=C[C@@](O)(Cc1ccc(C#N)cc1)OC, C12H13NO2

28
C12H13NO2
O 0.902 1.527 -0.509
H 0.715 -0.565 2.005
H -1.715 1.636 0.247
C -3.302 -1.262 -0.499
H 0.817 -0.965 -0.876
H -0.487 -2.389 1.003
C -1.904 0.574 0.186
H 1.228 2.720 -2.098
C -1.207 -1.688 0.601
C 1.406 0.462 0.268
H -3.799 0.805 -0.799
C -4.507 -1.744 -1.108
C -0.960 -0.318 0.701
C -2.368 -2.166 0.006
H 2.019 1.132 -2.216
H 2.690 2.380 -1.148
C 3.816 0.161 0.917
O 1.662 -0.668 -0.521
H 0.140 1.099 1.869
C 0.317 0.178 1.315
C -3.068 0.113 -0.406
H 4.693 0.503 1.448
H -2.556 -3.227 -0.064
C 1.769 1.956 -1.550
H 3.884 -0.757 0.353
N -5.481 -2.134 -1.600
H 2.616 1.780 1.519
C 2.684 0.857 0.957

Vibrational wavenumbers, cm⁻¹: 38, 46, 60, 78, 91, 126, 147, 192, 226, 252, 271, 298, 329, 384, 406, 412, 427, 454, 491, 548, 554, 563, 613, 656, 689, 734, 750, 783, 842, 858, 863, 903, 966, 978, 992, 1007, 1022, 1037, 1042, 1081, 1125, 1136, 1187, 1200, 1208, 1217, 1221, 1236, 1260, 1305, 1322, 1326, 1353, 1391, 1444, 1463, 1476, 1482, 1498, 1523, 1547, 1610, 1660, 1698, 2280, 3036, 3066, 3109, 3122, 3152, 3156, 3170, 3183, 3200, 3209, 3214, 3256, 3790
Zero-point energy: 141.6 kcal/mol
Entropy at 298.15 K (vibrations below 60 cm^-1 counted as 60): 508.3 J/(mol K)
Rotational constants (GHz): 1.591, 0.289, 0.271

## C=C[C@@](O)(Cc1ccccc1)OC, C11H14O2

27
C11H14O2
C -0.340 -2.861 1.653
H 0.992 -1.145 -3.265
C 0.243 -2.500 2.865
C -1.129 0.537 0.141
C -0.677 -0.531 1.096
O 0.040 -0.279 -1.719
C -0.064 0.879 -0.913
H 0.749 0.604 -3.466
H -0.008 0.867 2.578
O 1.162 1.196 -0.316
H -0.439 -3.906 1.391
C -0.792 -1.885 0.774
H 1.998 0.006 -2.356
H -1.397 1.868 -2.332
H 0.973 3.427 -1.167
C -0.511 2.056 -1.736
C 1.003 -0.185 -2.757
H -1.354 1.454 0.685
H 0.813 -0.866 4.135
H -2.029 0.225 -0.389
H -1.231 -2.166 -0.173
C 0.087 3.243 -1.757
H 1.345 0.511 0.336
H 0.596 -3.261 3.547
C -0.094 -0.180 2.315
H -0.300 4.047 -2.365
C 0.366 -1.157 3.195

Vibrational wavenumbers, cm⁻¹: 40, 65, 71, 85, 99, 187, 219, 254, 266, 298, 329, 399, 410, 421, 462, 484, 558, 564, 629, 638, 700, 714, 757, 797, 836, 864, 895, 937, 962, 990, 1006, 1008, 1019, 1022, 1035, 1051, 1082, 1104, 1132, 1173, 1187, 1200, 1213, 1220, 1233, 1262, 1309, 1324, 1339, 1366, 1394, 1463, 1475, 1481, 1488, 1497, 1524, 1533, 1631, 1653, 1697, 3031, 3063, 3103, 3118, 3147, 3155, 3170, 3170, 3182, 3192, 3200, 3208, 3255, 3775
Zero-point energy: 142.7 kcal/mol
Entropy at 298.15 K (vibrations below 60 cm^-1 counted as 60): 469.2 J/(mol K)
Rotational constants (GHz): 1.689, 0.490, 0.436

## C=CC[C@@](O)(CC(=O)OC)OC, C8H14O4

26
C8H14O4
H -0.101 4.893 -0.487
C 0.486 -1.733 0.896
C -0.731 1.915 0.519
H 0.119 0.742 2.056
C 0.145 0.777 0.966
C -0.365 -0.557 0.419
H -0.051 -2.306 -1.726
O -1.663 -0.825 0.864
C -0.813 4.108 -0.262
H 0.504 -1.689 1.987
H -0.035 -2.654 0.632
H -1.488 4.413 0.533
H -1.736 -1.845 -1.365
H -1.391 3.847 -1.144
H 2.476 -0.855 0.474
H 1.164 0.960 0.641
O -0.024 2.986 0.157
H -2.168 -0.006 0.750
H -0.892 -1.136 -2.758
H 3.437 -2.781 -0.625
C 2.422 -2.803 -0.259
H 1.861 -3.718 -0.402
O -0.315 -0.383 -0.983
O -1.942 1.889 0.508
C -0.776 -1.491 -1.739
C 1.878 -1.751 0.349

Vibrational wavenumbers, cm⁻¹: 34, 66, 78, 100, 119, 139, 157, 183, 208, 220, 276, 295, 310, 371, 400, 413, 461, 533, 580, 632, 646, 675, 771, 801, 878, 911, 937, 943, 962, 1013, 1042, 1065, 1104, 1108, 1124, 1186, 1186, 1203, 1212, 1220, 1243, 1278, 1301, 1327, 1346, 1388, 1458, 1461, 1468, 1476, 1484, 1485, 1497, 1508, 1508, 1524, 1696, 1770, 3034, 3047, 3069, 3076, 3098, 3109, 3141, 3147, 3151, 3153, 3159, 3186, 3236, 3677
Zero-point energy: 137.3 kcal/mol
Entropy at 298.15 K (vibrations below 60 cm^-1 counted as 60): 483.7 J/(mol K)
Rotational constants (GHz): 1.661, 0.523, 0.488